## Electron affinities of radicals, calculated (gas phase, 298.15 K, ±0.4 kcal/mol)

| radical | anion | electron affinity (kcal/mol) |
| --- | --- | --- |
| [NH]C(O)(O)CC1CO1 | [NH-]C(O)(O)CC1CO1 | 45.2 |
| N#C[CH]C(O)O | N#C[CH-]C(O)O | 46.9 |
| N#C[CH]CC(O)O | N#C[CH-]CC(O)O | 47.4 |
| N#C[CH]C(O)(O)CCO | N#C[CH-]C(O)(O)CCO | 48.8 |
| NC(=O)[CH]C(O)O | NC(=O)[CH-]C(O)O | 50.9 |
| CSCC([O])O | CSCC([O-])O | 61.8 |
| NC([O])(O)CC1CO1 | NC([O-])(O)CC1CO1 | 63.5 |
| N#CCCC([O])O | N#CCCC([O-])O | 69.0 |
| N#CCC([O])O | N#CCC([O-])O | 72.2 |
| NCC([O])(O)CB(O)O | NCC([O-])(O)CB(O)O | 73.2 |
| NC(=O)CC([O])O | NC(=O)CC([O-])O | 73.9 |
| N#CCC([O])(O)CCO | N#CCC([O-])(O)CCO | 78.6 |
| [NH]C(=O)CC(O)O | [NH-]C(=O)CC(O)O | 80.3 |
| NCC(O)(O)CB([O])O | NCC(O)(O)CB([O-])O | 84.7 |